Deprotonation enthalpies, calculated (gas phase, 298.15 K, machine-learned potential, ±0.6 kcal/mol)

**CN(C)c1cc(-c2ccccc2)nc(C(N)=O)n1**

ion formed	atom	deprotonation enthalpy (kcal/mol)
CN(C)c1cc(-c2ccccc2)nc(C([NH-])=O)n1	N	362.1

**CC(C)(C)C1CC(S)C1**

ion formed	atom	deprotonation enthalpy (kcal/mol)
CC(C)(C)C1CC([S-])C1	S	352.0

**CC(=O)Nc1ccc2cnncc2c1C**

ion formed	atom	deprotonation enthalpy (kcal/mol)
CC(=O)[N-]c1ccc2cnncc2c1C	N	334.8
[CH2-]C(=O)Nc1ccc2cnncc2c1C	C	354.7

**COc1ccc(CS)cc1**

ion formed	atom	deprotonation enthalpy (kcal/mol)
COc1ccc(C[S-])cc1	S	351.2

**O=C(COc1ccccc1)ON=CO**

ion formed	atom	deprotonation enthalpy (kcal/mol)
O=C(COc1ccccc1)ON=C[O-]	O	329.0
O=C([CH-]Oc1ccccc1)ON=CO	C	355.4